**Calculated electron affinities of radicals (gas phase, 298.15 K, machine-learned potential, ±2 kJ/mol)**

radical,anion,electron affinity (kJ/mol)
NC[CH]S(=O)(=O)NCS,NC[CH-]S(=O)(=O)NCS,233
NCCS(=O)(=O)NC[S],NCCS(=O)(=O)NC[S-],294
NCCS(=O)(=O)[N]CS,NCCS(=O)(=O)[N-]CS,316